## Bond dissociation enthalpies of CC(=O)OC(=O)CCF, calculated (isolated molecules, 298.15 K, ±0.5 kcal/mol)

{"bond": "C-C", "radicals_formed": "methyl radical ([CH3]) + O=[C]OC(=O)CCF", "bond_dissociation_enthalpy_kcal_per_mol": 91.2}
{"bond": "C-O", "radicals_formed": "acetyl radical (C[C]=O) + [O]C(=O)CCF", "bond_dissociation_enthalpy_kcal_per_mol": 90.4}
{"bond": "C-O", "radicals_formed": "CC([O])=O + O=[C]CCF", "bond_dissociation_enthalpy_kcal_per_mol": 89.8}
{"bond": "C-C", "radicals_formed": "CC(=O)O[C]=O + [CH2]CF", "bond_dissociation_enthalpy_kcal_per_mol": 89.6}
{"bond": "C-C", "radicals_formed": "[CH2]C(=O)OC(C)=O + [CH2]F", "bond_dissociation_enthalpy_kcal_per_mol": 86.7}
{"bond": "C-F", "radicals_formed": "[CH2]CC(=O)OC(C)=O + fluorine atom ([F])", "bond_dissociation_enthalpy_kcal_per_mol": 112.1}
{"bond": "C-H", "radicals_formed": "[CH2]C(=O)OC(=O)CCF + hydrogen atom ([H])", "bond_dissociation_enthalpy_kcal_per_mol": 97.6}
{"bond": "C-H", "radicals_formed": "CC(=O)OC(=O)[CH]CF + hydrogen atom ([H])", "bond_dissociation_enthalpy_kcal_per_mol": 95.0}
{"bond": "C-H", "radicals_formed": "CC(=O)OC(=O)C[CH]F + hydrogen atom ([H])", "bond_dissociation_enthalpy_kcal_per_mol": 100.6}